## Conformers of COCC(C)(C)[C@H]1CCC[C@H](/N=N/c2ccnnc2)[C@@H]2CC[C@@H]21, computed (isolated molecules, atoms numbered as in the SMILES, hydrogens last, machine-learned potential, ±0.004 eV)

| conformer | shape | relative energy (eV) |
| --- | --- | --- |
| 1 | C1-O2-C3-C4 -179°; O2-C3-C4-C5 -66°; C3-C4-C7-C8 45°; C10-C11-N12-N13 129°; N12-N13-C14-C15 4° | 0.000 |
| 2 | C1-O2-C3-C4 179°; O2-C3-C4-C5 -67°; C3-C4-C7-C8 45°; C10-C11-N12-N13 126°; N12-N13-C14-C15 172° | 0.018 |
| 3 | C1-O2-C3-C4 178°; O2-C3-C4-C5 -66°; C3-C4-C7-C8 65°; C10-C11-N12-N13 -23°; N12-N13-C14-C15 -14° | 0.059 |
| 4 | C1-O2-C3-C4 -179°; O2-C3-C4-C5 -63°; C3-C4-C7-C8 39°; C10-C11-N12-N13 132°; N12-N13-C14-C15 23° | 0.101 |
| 5 | C1-O2-C3-C4 -177°; O2-C3-C4-C5 62°; C3-C4-C7-C8 -52°; C10-C11-N12-N13 129°; N12-N13-C14-C15 -160° | 0.102 |